Computed deprotonation enthalpies of O=C(CF)CCO (gas phase, 298.15 K, ±1.8 kJ/mol):

ion formed: atom | deprotonation enthalpy (kJ/mol)
O=C([CH-]CO)CF: C | 1471
O=C([CH-]F)CCO: C | 1478
O=C(CF)CC[O-]: O | 1516